## Acidities, computed (isolated molecules, 298.15 K, ±0.02 eV)

### CC(=O)ON=C[SiH3]

ion formed: atom; deprotonation enthalpy (eV)
[CH2-]C(=O)ON=C[SiH3]: C; 15.732

### O=C(O)CNC(=O)CO[N+](=O)[O-]

O=C([O-])CNC(=O)CO[N+](=O)[O-]: O; 14.178
O=C(O)C[N-]C(=O)CO[N+](=O)[O-]: N; 14.310
O=C(O)[CH-]NC(=O)CO[N+](=O)[O-]: C; 14.988

### COC(=O)C1CCCC(CO)C1

COC(=O)[C-]1CCCC(CO)C1: C; 15.926
COC(=O)C1CCCC(C[O-])C1: O; 16.107

### CCc1cccc(S(=O)(=O)NCCN)c1

CCc1cccc(S(=O)(=O)[N-]CCN)c1: N; 14.812

### CC(=O)CNC(=O)NCS(C)(=O)=O

CC(=O)CNC(=O)[N-]CS(C)(=O)=O: N; 14.687
CC(=O)[CH-]NC(=O)NCS(C)(=O)=O: C; 14.746
CC(=O)C[N-]C(=O)NCS(C)(=O)=O: N; 14.748
[CH2-]C(=O)CNC(=O)NCS(C)(=O)=O: C; 14.881
CC(=O)CNC(=O)N[CH-]S(C)(=O)=O: C; 15.144
[CH2-]S(=O)(=O)CNC(=O)NCC(C)=O: C; 15.614

### Oc1cnc(S)nc1

[O-]c1cnc(S)nc1: O; 14.475
Oc1cnc([S-])nc1: S; 14.790

### ONC1(F)CNCO1

[O-]NC1(F)CNCO1: O; 15.710

### CCOc1c(C(=O)O)cc([Si](C)(C)C)cc1C(=O)OC

CCOc1c(C(=O)[O-])cc([Si](C)(C)C)cc1C(=O)OC: O; 14.547

### C=CCc1cc(C(C)C)n[nH]1

C=CCc1cc(C(C)C)n[n-]1: N; 15.283

### C#CCC(CC#C)(OC)OC

[C-]#CCC(CC#C)(OC)OC: C; 16.272